## Calculated bonds broken and formed (gas phase, 298.15 K, bond dissociation enthalpies in kJ/mol, machine-learned potential, ±2 kJ/mol)

C1=NC1c1cccs1 + chlorine (ClCl) → hydrogen chloride (Cl) + Clc1ccc(C2C=N2)s1
Broken: H-C in C1=NC1c1cccs1 493.1, Cl-Cl in chlorine (ClCl) 242.0
Formed: H-Cl in hydrogen chloride (Cl) 431.1, C-Cl in Clc1ccc(C2C=N2)s1 409.6
ΔH = 735.1 - 840.7 = -105.6 kJ/mol

C=CC1C=N1 + hydrogen peroxide (OO) → water (O) + C=C(O)C1C=N1
Broken: H-C in C=CC1C=N1 451.4, O-O in hydrogen peroxide (OO) 209.5
Formed: H-O in water (O) 496.4, C-O in C=C(O)C1C=N1 454.6
ΔH = 660.9 - 951.0 = -290.1 kJ/mol